# Conformers, computed (isolated molecules, atoms numbered as in the SMILES, hydrogens last, ±0.4 kJ/mol)

## C=C/C=C(/C(=O)c1ccc(Cl)cc1)S(C)(=O)=O

conformer,shape,relative energy (kJ/mol)
1,C1-C2-C3-C4 178°; C3-C4-C5-O6 128°; C4-C5-C7-C8 -23°; C3-C4-S14-C15 -105°,0.0
2,C1-C2-C3-C4 -176°; C3-C4-C5-O6 -59°; C4-C5-C7-C8 173°; C3-C4-S14-C15 71°,7.3
3,C1-C2-C3-C4 -176°; C3-C4-C5-O6 54°; C4-C5-C7-C8 34°; C3-C4-S14-C15 83°,15.8

## C#CCC(=C)/C=C/c1ccco1

conformer,shape,relative energy (kJ/mol)
1,C2-C3-C4-C5 0°; C3-C4-C6-C7 0°; C6-C7-C8-C9 180°,0.0
2,C2-C3-C4-C5 113°; C3-C4-C6-C7 0°; C6-C7-C8-C9 -180°,2.1
3,C2-C3-C4-C5 0°; C3-C4-C6-C7 0°; C6-C7-C8-C9 0°,4.9
4,C2-C3-C4-C5 -113°; C3-C4-C6-C7 0°; C6-C7-C8-C9 2°,7.8
5,C2-C3-C4-C5 0°; C3-C4-C6-C7 -148°; C6-C7-C8-C9 -178°,11.5

## C#CCC(=C)/C=C\c1ccco1

conformer,shape,relative energy (kJ/mol)
1,C2-C3-C4-C5 0°; C3-C4-C6-C7 127°; C6-C7-C8-C9 -1°,0.0
2,C2-C3-C4-C5 118°; C3-C4-C6-C7 -129°; C6-C7-C8-C9 0°,2.3
3,C2-C3-C4-C5 1°; C3-C4-C6-C7 -133°; C6-C7-C8-C9 -177°,2.5
4,C2-C3-C4-C5 118°; C3-C4-C6-C7 128°; C6-C7-C8-C9 -7°,2.9
5,C2-C3-C4-C5 118°; C3-C4-C6-C7 124°; C6-C7-C8-C9 -6°,3.0

## NS(=O)(=O)c1cc([N+](=O)[O-])cc([N+](=O)[O-])c1

conformer,shape,relative energy (kJ/mol)
1,H17-N1-S2-O3 -133°; N1-S2-C5-C6 90°; C6-C7-N8-O9 179°; C11-C12-N13-O14 -179°,0.0
2,H17-N1-S2-O3 -44°; N1-S2-C5-C6 88°; C6-C7-N8-O9 -4°; C11-C12-N13-O14 4°,2.5

## C=CCCC(=S)C#N

conformer,shape,relative energy (kJ/mol)
1,C1-C2-C3-C4 -116°; C2-C3-C4-C5 62°; C3-C4-C5-S6 -120°,0.0
2,C1-C2-C3-C4 -116°; C2-C3-C4-C5 -176°; C3-C4-C5-S6 -111°,2.0
3,C1-C2-C3-C4 118°; C2-C3-C4-C5 -180°; C3-C4-C5-S6 -112°,2.2
4,C1-C2-C3-C4 116°; C2-C3-C4-C5 63°; C3-C4-C5-S6 -120°,3.0
5,C1-C2-C3-C4 118°; C2-C3-C4-C5 -62°; C3-C4-C5-S6 -87°,3.9

## C#Cc1cccc(/C=C/CC)c1

conformer,shape,relative energy (kJ/mol)
1,C6-C7-C8-C9 -169°; C8-C9-C10-C11 118°,0.0
2,C6-C7-C8-C9 166°; C8-C9-C10-C11 119°,0.0
3,C6-C7-C8-C9 -11°; C8-C9-C10-C11 119°,0.0
4,C6-C7-C8-C9 12°; C8-C9-C10-C11 119°,0.1
5,C6-C7-C8-C9 14°; C8-C9-C10-C11 -1°,0.7